Distorted molecules: calculated positions (Å), relaxed positions (Å), forces (eV/Å, ±0.009) and work on the way back, half of force times distance (eV); atoms in the order of the SMILES, hydrogens last

## O=CCC(=O)O/N=C/CO

| atom | x (Å) | y (Å) | z (Å) | x0 (Å) | y0 (Å) | z0 (Å) | Fx (eV/Å) | Fy (eV/Å) | Fz (eV/Å) | work (eV) |
| --- | --- | --- | --- | --- | --- | --- | --- | --- | --- | --- |
| O1 | 4.27 | -1.44 | -0.12 | 4.31 | -1.42 | -0.06 | 0.10 | 2.82 | 0.78 | 0.05 |
| C2 | 3.58 | -0.42 | -0.29 | 3.58 | -0.51 | -0.34 | 0.65 | -6.23 | -1.30 | 0.31 |
| C3 | 2.37 | -0.73 | -1.02 | 2.26 | -0.71 | -1.06 | -4.61 | 1.59 | -2.53 | 0.32 |
| C4 | 1.23 | 0.35 | -0.68 | 1.21 | 0.23 | -0.52 | -1.11 | -2.83 | 3.06 | 0.43 |
| O5 | 1.32 | 1.47 | -0.33 | 1.38 | 1.40 | -0.31 | 0.68 | 0.77 | -1.08 | -0.02 |
| O6 | -0.02 | -0.39 | -0.24 | 0.05 | -0.45 | -0.30 | 6.36 | -3.92 | -3.38 | 0.44 |
| N7 | -0.98 | 0.32 | 0.06 | -0.98 | 0.39 | 0.17 | -2.51 | 5.87 | 1.59 | 0.29 |
| C8 | -2.01 | -0.26 | 0.43 | -2.02 | -0.30 | 0.42 | 1.65 | -7.65 | -2.30 | 0.16 |
| C9 | -3.13 | 0.31 | 0.88 | -3.22 | 0.41 | 0.93 | -9.37 | 4.21 | 4.29 | 0.74 |
| O10 | -3.04 | 1.74 | 1.00 | -3.05 | 1.80 | 1.03 | -4.80 | -1.47 | 0.47 | -0.01 |
| H11 | 3.69 | 0.58 | -0.11 | 3.83 | 0.54 | -0.11 | 1.42 | 2.83 | 1.27 | 0.04 |
| H12 | 2.00 | -1.78 | -1.03 | 1.95 | -1.75 | -1.00 | 0.36 | 1.07 | 0.64 | 0.02 |
| H13 | 2.42 | -0.48 | -2.12 | 2.41 | -0.44 | -2.10 | 0.86 | -0.21 | 0.58 | 0.00 |
| H14 | -2.09 | -1.44 | 0.24 | -2.04 | -1.38 | 0.29 | 0.41 | 2.26 | 0.75 | 0.10 |
| H15 | -3.54 | 0.03 | 2.01 | -3.48 | -0.01 | 1.91 | 1.55 | -0.23 | -2.62 | 0.18 |
| H16 | -4.20 | 0.20 | 0.32 | -4.06 | 0.19 | 0.26 | 2.86 | -0.48 | 0.60 | 0.18 |
| H17 | -2.18 | 1.90 | 0.87 | -2.14 | 2.00 | 0.80 | 5.50 | 1.60 | -0.83 | 0.22 |

Sum of the work: 3.45 eV. Energy above the relaxed shape: 3.49 eV

## N/C=C\[C@@H]1C[C@@H]1CF

| atom | x (Å) | y (Å) | z (Å) | x0 (Å) | y0 (Å) | z0 (Å) | Fx (eV/Å) | Fy (eV/Å) | Fz (eV/Å) | work (eV) |
| --- | --- | --- | --- | --- | --- | --- | --- | --- | --- | --- |
| N1 | 2.29 | 0.96 | 0.48 | 2.17 | 0.99 | 0.41 | 1.87 | 6.17 | 8.64 | -0.32 |
| C2 | 1.29 | 0.79 | 1.32 | 1.29 | 0.68 | 1.44 | 5.20 | -2.57 | 10.25 | 0.76 |
| C3 | 0.05 | 0.51 | 1.37 | -0.04 | 0.59 | 1.30 | -6.58 | 1.29 | -0.86 | 0.38 |
| C4 | -0.68 | 0.88 | 0.20 | -0.74 | 0.82 | 0.01 | -3.25 | -0.55 | -8.20 | 0.89 |
| C5 | -2.05 | 0.04 | -0.40 | -2.00 | 0.07 | -0.30 | 6.39 | -1.19 | 2.85 | 0.28 |
| C6 | -0.76 | -0.30 | -1.18 | -0.76 | -0.22 | -1.09 | -1.31 | -0.30 | 10.63 | 0.47 |
| C7 | -0.08 | -1.62 | -0.90 | -0.08 | -1.54 | -0.91 | -0.61 | 2.50 | -0.91 | 0.10 |
| F8 | 1.21 | -1.48 | -1.38 | 1.26 | -1.44 | -1.29 | 0.64 | -0.53 | -0.08 | 0.00 |
| H9 | 1.97 | 0.70 | -0.24 | 1.85 | 0.73 | -0.50 | -4.70 | -4.05 | -14.49 | 2.10 |
| H10 | 3.11 | 0.57 | 0.67 | 3.11 | 0.65 | 0.57 | 3.66 | -1.58 | 1.39 | -0.13 |
| H11 | 1.80 | 0.44 | 2.50 | 1.74 | 0.56 | 2.41 | -1.23 | 1.61 | -2.96 | 0.27 |
| H12 | -0.80 | 0.62 | 2.12 | -0.63 | 0.40 | 2.19 | 2.55 | -0.84 | 0.55 | 0.33 |
| H13 | -0.60 | 1.84 | -0.46 | -0.70 | 1.84 | -0.36 | 0.17 | -1.45 | 1.99 | 0.09 |
| H14 | -2.13 | -0.72 | 0.43 | -2.30 | -0.68 | 0.43 | -1.51 | 0.88 | -1.17 | 0.15 |
| H15 | -2.69 | 0.67 | -0.92 | -2.81 | 0.57 | -0.79 | -1.91 | 0.61 | -0.29 | 0.07 |
| H16 | -0.72 | 0.13 | -2.02 | -0.74 | 0.15 | -2.11 | 0.89 | 2.83 | -6.62 | 0.32 |
| H17 | -0.71 | -2.08 | -1.62 | -0.53 | -2.31 | -1.53 | 0.28 | -2.62 | 0.02 | 0.33 |
| H18 | -0.02 | -1.89 | 0.17 | -0.10 | -1.85 | 0.14 | -0.56 | -0.20 | -0.74 | 0.03 |

Sum of the work: 6.11 eV. Energy above the relaxed shape: 6.37 eV

## COC(=O)[C@@](O)(C#N)Cc1ccc(F)cc1

| atom | x (Å) | y (Å) | z (Å) | x0 (Å) | y0 (Å) | z0 (Å) | Fx (eV/Å) | Fy (eV/Å) | Fz (eV/Å) | work (eV) |
| --- | --- | --- | --- | --- | --- | --- | --- | --- | --- | --- |
| C1 | -0.54 | -0.10 | 3.09 | -0.58 | -0.11 | 3.12 | -3.18 | 2.26 | 1.20 | 0.07 |
| O2 | 0.15 | 0.71 | 2.18 | 0.12 | 0.66 | 2.12 | -0.98 | 0.88 | -2.82 | 0.08 |
| C3 | -0.64 | 1.14 | 1.12 | -0.66 | 1.15 | 1.17 | 0.64 | -1.29 | 2.73 | 0.06 |
| O4 | -1.82 | 0.97 | 1.06 | -1.85 | 1.01 | 1.09 | -0.82 | -0.22 | -0.10 | 0.01 |
| C5 | 0.08 | 1.90 | 0.08 | 0.13 | 1.93 | 0.11 | 4.02 | 1.84 | 0.62 | 0.14 |
| O6 | -0.76 | 2.41 | -0.84 | -0.76 | 2.36 | -0.88 | 1.72 | 0.56 | -1.84 | 0.02 |
| C7 | 0.76 | 3.08 | 0.78 | 0.77 | 3.09 | 0.76 | 0.32 | 0.37 | 0.50 | 0.00 |
| N8 | 1.30 | 3.98 | 1.31 | 1.30 | 3.99 | 1.26 | -0.71 | -1.20 | -0.76 | 0.01 |
| C9 | 1.26 | 1.05 | -0.54 | 1.22 | 1.04 | -0.52 | -0.37 | -0.26 | -0.34 | 0.01 |
| C10 | 0.68 | -0.25 | -1.05 | 0.67 | -0.27 | -1.01 | -0.67 | 0.14 | -0.88 | -0.02 |
| C11 | 0.82 | -1.42 | -0.30 | 0.86 | -1.44 | -0.25 | 3.19 | 2.57 | 3.84 | 0.13 |
| C12 | 0.39 | -2.63 | -0.64 | 0.33 | -2.65 | -0.67 | -3.26 | -4.40 | -3.30 | 0.19 |
| C13 | -0.39 | -2.74 | -1.86 | -0.39 | -2.69 | -1.85 | 0.47 | 2.03 | 1.23 | 0.06 |
| F14 | -0.98 | -3.90 | -2.26 | -0.90 | -3.86 | -2.26 | 0.83 | 0.96 | 0.47 | 0.05 |
| C15 | -0.62 | -1.55 | -2.57 | -0.59 | -1.56 | -2.63 | -0.46 | -2.01 | -1.48 | 0.05 |
| C16 | -0.09 | -0.33 | -2.23 | -0.05 | -0.35 | -2.20 | 1.48 | -0.92 | 2.30 | 0.07 |
| H17 | 0.18 | -0.37 | 3.75 | 0.19 | -0.42 | 3.82 | 1.99 | -0.94 | 2.06 | 0.11 |
| H18 | -1.04 | -0.96 | 2.73 | -1.05 | -0.97 | 2.66 | -0.27 | -0.78 | -1.09 | 0.04 |
| H19 | -1.36 | 0.49 | 3.69 | -1.32 | 0.51 | 3.61 | 1.50 | -0.77 | -1.18 | 0.07 |
| H20 | -1.58 | 2.17 | -0.53 | -1.65 | 2.14 | -0.56 | -3.35 | -0.61 | 0.60 | 0.12 |
| H21 | 1.68 | 1.63 | -1.41 | 1.65 | 1.62 | -1.34 | -0.30 | -0.46 | 1.28 | 0.05 |
| H22 | 1.99 | 0.83 | 0.28 | 2.01 | 0.88 | 0.22 | -0.49 | 0.48 | -0.95 | 0.04 |
| H23 | 1.45 | -1.30 | 0.69 | 1.43 | -1.39 | 0.66 | -1.32 | -0.41 | -2.04 | 0.06 |
| H24 | 0.44 | -3.62 | -0.18 | 0.47 | -3.56 | -0.10 | 0.66 | 0.87 | 0.67 | 0.06 |
| H25 | -1.12 | -1.69 | -3.53 | -1.15 | -1.63 | -3.55 | -0.17 | 0.28 | 0.26 | 0.01 |
| H26 | -0.14 | 0.52 | -2.84 | -0.20 | 0.54 | -2.79 | -0.46 | 1.04 | -0.98 | 0.00 |

Sum of the work: 1.48 eV. Energy above the relaxed shape: 1.51 eV

## NC(=O)C/C=C/O

| atom | x (Å) | y (Å) | z (Å) | x0 (Å) | y0 (Å) | z0 (Å) | Fx (eV/Å) | Fy (eV/Å) | Fz (eV/Å) | work (eV) |
| --- | --- | --- | --- | --- | --- | --- | --- | --- | --- | --- |
| N1 | 1.85 | 0.19 | -0.68 | 1.87 | 0.15 | -0.68 | 2.33 | -2.80 | 0.16 | 0.08 |
| C2 | 1.11 | 1.28 | -0.65 | 1.10 | 1.27 | -0.68 | -1.17 | 0.59 | -0.21 | 0.01 |
| O3 | 1.49 | 2.34 | -1.07 | 1.50 | 2.35 | -1.08 | 0.55 | 1.51 | -0.36 | 0.01 |
| C4 | -0.30 | 1.10 | -0.19 | -0.33 | 1.08 | -0.19 | -1.51 | -1.00 | 0.33 | 0.03 |
| C5 | -0.54 | -0.06 | 0.79 | -0.54 | -0.04 | 0.77 | 0.80 | 2.45 | -1.51 | 0.04 |
| C6 | -1.22 | -1.11 | 0.45 | -1.24 | -1.13 | 0.45 | -1.35 | -1.79 | -0.83 | 0.03 |
| O7 | -1.40 | -2.13 | 1.34 | -1.41 | -2.16 | 1.33 | -0.68 | -1.14 | -0.09 | 0.02 |
| H8 | 1.52 | -0.69 | -0.27 | 1.54 | -0.70 | -0.27 | 0.31 | 0.89 | -0.37 | 0.00 |
| H9 | 2.85 | 0.26 | -0.98 | 2.83 | 0.24 | -0.98 | -1.46 | 0.01 | 0.38 | 0.01 |
| H10 | -0.95 | 0.93 | -1.09 | -0.94 | 0.94 | -1.08 | 0.65 | 0.19 | 0.60 | 0.01 |
| H11 | -0.64 | 2.03 | 0.26 | -0.62 | 2.04 | 0.24 | 0.13 | 0.07 | -0.07 | 0.00 |
| H12 | -0.10 | 0.03 | 1.74 | -0.11 | 0.02 | 1.76 | 0.38 | -0.07 | 1.13 | 0.01 |
| H13 | -1.70 | -1.28 | -0.52 | -1.70 | -1.25 | -0.53 | 0.39 | 0.40 | 0.43 | 0.00 |
| H14 | -1.98 | -2.81 | 0.94 | -1.98 | -2.82 | 0.93 | 0.61 | 0.71 | 0.41 | -0.01 |

Sum of the work: 0.25 eV. Energy above the relaxed shape: 0.24 eV

## C=Cc1ccc(SC)[nH]1

| atom | x (Å) | y (Å) | z (Å) | x0 (Å) | y0 (Å) | z0 (Å) | Fx (eV/Å) | Fy (eV/Å) | Fz (eV/Å) | work (eV) |
| --- | --- | --- | --- | --- | --- | --- | --- | --- | --- | --- |
| C1 | -1.89 | 0.74 | -2.53 | -1.83 | 0.71 | -2.57 | 6.90 | 1.54 | -5.19 | 0.29 |
| C2 | -2.19 | 0.34 | -1.39 | -2.16 | 0.38 | -1.31 | -1.53 | -1.56 | 8.39 | 0.28 |
| C3 | -1.34 | 0.23 | -0.07 | -1.25 | 0.28 | -0.19 | 3.73 | 3.31 | -12.11 | 0.98 |
| C4 | -1.42 | 0.03 | 1.14 | -1.52 | -0.09 | 1.12 | -7.30 | -4.65 | 10.90 | 0.54 |
| C5 | -0.26 | -0.03 | 1.90 | -0.31 | -0.03 | 1.85 | 3.16 | 0.61 | -0.39 | -0.07 |
| C6 | 0.80 | 0.33 | 0.88 | 0.67 | 0.37 | 0.97 | -5.23 | -0.55 | 4.27 | 0.52 |
| S7 | 2.34 | 0.83 | 1.30 | 2.37 | 0.65 | 1.21 | 2.33 | -2.38 | -0.96 | 0.29 |
| C8 | 3.04 | -1.00 | 0.87 | 3.04 | -0.99 | 0.84 | 5.18 | 6.28 | -3.96 | 0.09 |
| N9 | 0.08 | 0.54 | -0.23 | 0.08 | 0.55 | -0.26 | -1.52 | -0.54 | -1.19 | 0.02 |
| H10 | -0.68 | 0.91 | -2.88 | -0.82 | 0.93 | -2.86 | -3.50 | -0.27 | 0.95 | 0.25 |
| H11 | -2.57 | 0.70 | -3.30 | -2.59 | 0.76 | -3.34 | -1.13 | 0.30 | -1.43 | 0.05 |
| H12 | -3.26 | 0.19 | -1.23 | -3.20 | 0.16 | -1.08 | 0.16 | -0.32 | 0.38 | 0.04 |
| H13 | -2.52 | -0.38 | 1.61 | -2.50 | -0.36 | 1.49 | 3.09 | 1.39 | -1.12 | 0.11 |
| H14 | -0.19 | -0.29 | 3.01 | -0.16 | -0.25 | 2.89 | 0.21 | 0.60 | -2.20 | 0.15 |
| H15 | 4.23 | -0.83 | 1.00 | 4.12 | -0.92 | 0.94 | -2.79 | -0.70 | -0.44 | 0.20 |
| H16 | 2.70 | -1.63 | 1.50 | 2.66 | -1.72 | 1.55 | -2.38 | -4.00 | 4.62 | 0.34 |
| H17 | 2.78 | -1.30 | -0.15 | 2.80 | -1.29 | -0.17 | 0.19 | 0.61 | 0.42 | 0.00 |
| H18 | 0.48 | 0.85 | -1.08 | 0.58 | 0.88 | -1.07 | 0.44 | 0.33 | -0.93 | 0.02 |

Sum of the work: 4.09 eV. Energy above the relaxed shape: 4.23 eV

## FC(F)c1ccnc(-c2ccc(Cl)cc2)n1

| atom | x (Å) | y (Å) | z (Å) | x0 (Å) | y0 (Å) | z0 (Å) | Fx (eV/Å) | Fy (eV/Å) | Fz (eV/Å) | work (eV) |
| --- | --- | --- | --- | --- | --- | --- | --- | --- | --- | --- |
| F1 | -1.72 | 3.78 | 1.91 | -1.72 | 3.78 | 1.91 | 0.00 | 0.01 | 0.01 | 0.00 |
| C2 | -2.21 | 2.68 | 1.27 | -2.21 | 2.68 | 1.27 | 0.01 | -0.02 | -0.01 | 0.00 |
| F3 | -3.31 | 3.08 | 0.59 | -3.31 | 3.08 | 0.59 | -0.02 | 0.01 | 0.00 | 0.00 |
| C4 | -1.18 | 2.16 | 0.31 | -1.18 | 2.16 | 0.31 | -0.01 | 0.07 | -0.03 | 0.00 |
| C5 | -0.68 | 2.96 | -0.71 | -0.68 | 2.96 | -0.71 | -0.06 | 0.03 | 0.07 | 0.00 |
| C6 | 0.26 | 2.36 | -1.53 | 0.26 | 2.36 | -1.53 | 0.04 | -0.12 | 0.00 | 0.00 |
| N7 | 0.66 | 1.10 | -1.37 | 0.66 | 1.10 | -1.37 | -0.01 | 0.11 | -0.05 | 0.00 |
| C8 | 0.12 | 0.42 | -0.35 | 0.12 | 0.42 | -0.35 | 0.07 | -0.04 | -0.04 | 0.00 |
| C9 | 0.56 | -0.98 | -0.16 | 0.56 | -0.98 | -0.16 | 1.19 | 0.23 | -1.58 | 0.00 |
| C10 | 1.51 | -1.54 | -1.02 | 1.51 | -1.54 | -1.02 | -1.42 | 1.67 | 0.87 | 0.00 |
| C11 | 1.92 | -2.85 | -0.85 | 1.92 | -2.85 | -0.85 | 4.58 | 2.59 | -6.88 | 0.00 |
| C12 | 1.67 | -3.77 | -0.07 | 1.39 | -3.60 | 0.19 | -9.02 | 1.62 | 10.11 | 2.71 |
| Cl13 | 1.90 | -5.24 | 0.40 | 1.90 | -5.24 | 0.40 | 1.75 | -4.47 | 0.18 | 0.00 |
| C14 | 0.44 | -3.07 | 1.06 | 0.44 | -3.07 | 1.06 | 1.84 | 0.21 | -2.35 | 0.00 |
| C15 | 0.03 | -1.75 | 0.87 | 0.03 | -1.75 | 0.87 | 0.23 | -2.34 | 0.94 | 0.00 |
| N16 | -0.80 | 0.90 | 0.50 | -0.80 | 0.90 | 0.50 | 0.02 | -0.09 | 0.02 | 0.00 |
| H17 | -2.50 | 1.94 | 2.01 | -2.50 | 1.94 | 2.01 | 0.01 | 0.00 | 0.00 | 0.00 |
| H18 | -1.01 | 3.98 | -0.84 | -1.01 | 3.98 | -0.84 | 0.00 | -0.01 | 0.00 | 0.00 |
| H19 | 0.70 | 2.90 | -2.35 | 0.70 | 2.90 | -2.35 | 0.02 | 0.01 | -0.02 | 0.00 |
| H20 | 1.91 | -0.94 | -1.82 | 1.91 | -0.94 | -1.82 | 0.01 | -0.10 | 0.03 | 0.00 |
| H21 | 2.66 | -3.29 | -1.51 | 2.66 | -3.29 | -1.51 | 0.69 | 0.90 | -1.30 | 0.00 |
| H22 | 0.04 | -3.67 | 1.85 | 0.04 | -3.67 | 1.85 | 0.12 | -0.26 | -0.01 | 0.00 |
| H23 | -0.70 | -1.32 | 1.54 | -0.70 | -1.32 | 1.54 | -0.05 | -0.01 | 0.06 | 0.00 |

Sum of the work: 2.71 eV. Energy above the relaxed shape: 3.46 eV